Isomers, calculated (gas phase, 298.15 K)

C16H20O2 (±3 kJ/mol)

{"isomer": "O=C(OC1CCCCC1)C1Cc2ccccc2C1", "enthalpy_above_the_lowest_of_these_kj_per_mol": 0}
{"isomer": "CC(C)c1ccc2c(OCCCO)cccc2c1", "enthalpy_above_the_lowest_of_these_kj_per_mol": 85}
{"isomer": "CC(=O)[C@H]1C[C@H](Oc2ccccc2)[C@@H]2CCC[C@@H]21", "enthalpy_above_the_lowest_of_these_kj_per_mol": 91}
{"isomer": "CC(C)(C)c1oc(CO)cc1Cc1ccccc1", "enthalpy_above_the_lowest_of_these_kj_per_mol": 128}
{"isomer": "C=C[C@H](OC(=O)Cc1ccc(C)cc1)C1CCC1", "enthalpy_above_the_lowest_of_these_kj_per_mol": 169}
{"isomer": "COc1ccc([C@H]2CC[C@H](C3CCC3)C2=O)cc1", "enthalpy_above_the_lowest_of_these_kj_per_mol": 194}

C10H8N2 (±2 kJ/mol)

{"isomer": "C#CCNc1cccc(C#N)c1", "enthalpy_above_the_lowest_of_these_kj_per_mol": 0}
{"isomer": "C#Cc1cccc(NCC#N)c1", "enthalpy_above_the_lowest_of_these_kj_per_mol": 1}
{"isomer": "C#CCc1cccc(C=[N+]=[N-])c1", "enthalpy_above_the_lowest_of_these_kj_per_mol": 109}

C6H12N4O (±0.9 kJ/mol)

{"isomer": "CO[C@H]1NC[C@](C#N)(CN)N1", "enthalpy_above_the_lowest_of_these_kj_per_mol": 0}
{"isomer": "CO[C@H]1NC[C@@](C#N)(CN)N1", "enthalpy_above_the_lowest_of_these_kj_per_mol": 5}

C10H9NO2 (±1 kJ/mol)

{"isomer": "N#CCO/C=C\\Oc1ccccc1", "enthalpy_above_the_lowest_of_these_kj_per_mol": 0}
{"isomer": "N#CCO/C=C/Oc1ccccc1", "enthalpy_above_the_lowest_of_these_kj_per_mol": 2}

C9H13FO (±2 kJ/mol)

{"isomer": "O=C1CC[C@H](C2CC2)C[C@H]1F", "enthalpy_above_the_lowest_of_these_kj_per_mol": 0}
{"isomer": "O=C[C@H](/C=C/CF)C1CCC1", "enthalpy_above_the_lowest_of_these_kj_per_mol": 102}
{"isomer": "C=CC(C=C)OC/C=C/CF", "enthalpy_above_the_lowest_of_these_kj_per_mol": 168}

C15H19F3N2OS (±1.3 kJ/mol)

{"isomer": "CC(C)(C)c1ccnc(C(=O)[C@H]2CC[C@@H](C(F)(F)F)CS2)n1", "enthalpy_above_the_lowest_of_these_kj_per_mol": 0}
{"isomer": "CC(C)(C)c1ccnc(C(=O)[C@H]2CC[C@H](C(F)(F)F)CS2)n1", "enthalpy_above_the_lowest_of_these_kj_per_mol": 5}

C8H13NO4 (±1 kJ/mol)

{"isomer": "COC(=O)[C@H]1CCC[C@@H](C(N)=O)O1", "enthalpy_above_the_lowest_of_these_kj_per_mol": 0}
{"isomer": "COC(=O)[C@H]1CCC[C@H](C(N)=O)O1", "enthalpy_above_the_lowest_of_these_kj_per_mol": 3}

C13H25N3OS2 (±3 kJ/mol)

{"isomer": "COCN[C@H]1CC[C@H]2[C@H]3[C@H](CCN[C@@H]3SC)N[C@@H]2S1", "enthalpy_above_the_lowest_of_these_kj_per_mol": 0}
{"isomer": "SC1(S)N[C@H]1NCCO[C@H]1CC[C@H]2CCCC[C@@H]2N1", "enthalpy_above_the_lowest_of_these_kj_per_mol": 28}